# Electron affinities of radicals (calculated, gas phase, 298.15 K, ±2 kJ/mol)

radical,anion,electron affinity (kJ/mol)
C1CC2CSCC2C[N]1,C1CC2CSCC2C[N-]1,109
COC([O])Cc1ccc(C)cc1,COC([O-])Cc1ccc(C)cc1,248
CC(C)(C)COB([O])O,CC(C)(C)COB([O-])O,321
[C]#CC=CCOC(C=C)C(C)(C)C,[C-]#CC=CCOC(C=C)C(C)(C)C,326